## Geometry and vibrations (calculated, isolated molecules, Å, at the energy minimum)

### CN[C@@H]1CN[C@@]2(Br)S[C@@H](/C=C\c3ncn[nH]3)CC[C@@H]12, C12H18BrN5S

37
CN[C@@H]1CN[C@@]2(Br)S[C@@H](/C=C\c3ncn[nH]3)CC[C@@H]12 C12H18BrN5S
N 0.7715 -3.9467 0.5571
C -0.0287 3.3243 0.0331
S -2.2551 0.0840 0.5672
C -0.1517 -1.7419 -0.1139
H 0.1117 1.6070 1.1987
C -0.4981 4.0830 -1.1129
H 0.2556 6.0154 -0.6376
H 1.6347 -5.7535 1.1345
Br -2.3210 -2.7213 1.5877
H -1.8522 4.8186 -3.8489
C 1.8206 -4.6871 1.2391
N -0.2410 5.4003 -1.2561
C 0.4943 -0.6227 -0.9374
N -0.1553 -0.8532 2.0052
C -0.4976 0.3561 -1.5452
C -1.0479 -1.1751 0.9824
C -1.3304 4.7942 -2.9089
H -0.7092 -2.4109 -0.7651
H -0.5933 -0.5456 2.8616
H -1.2326 -0.1784 -2.1504
C -1.2441 1.1709 -0.4878
H 1.9093 -2.2689 0.2677
H 1.9116 -4.4598 2.3091
H 1.2021 -0.0792 -0.3054
H 2.7781 -4.4648 0.7670
H -0.1361 -4.2120 0.9212
N -1.1936 3.6669 -2.1650
C 0.8166 -1.9400 2.1248
C 0.9271 -2.5097 0.6792
H 1.7592 -1.5586 2.5127
H 0.0201 1.0592 -2.1995
H 1.0789 -1.0979 -1.7271
H 0.4492 -2.7248 2.7934
H 0.6350 3.8585 0.7021
H -1.9840 1.7861 -0.9981
C -0.3353 2.0508 0.3183
N -0.7686 5.8769 -2.4030

Frequencies (harmonic, cm-1): 21, 43, 49, 67, 94, 101, 124, 135, 155, 166, 189, 225, 238, 264, 285, 289, 307, 337, 350, 365, 417, 468, 485, 523, 555, 566, 590, 644, 658, 689, 698, 726, 737, 794, 809, 818, 831, 884, 904, 908, 930, 966, 979, 1001, 1005, 1014, 1027, 1037, 1048, 1075, 1095, 1110, 1118, 1139, 1154, 1172, 1186, 1193, 1214, 1222, 1238, 1243, 1257, 1269, 1277, 1294, 1309, 1311, 1316, 1337, 1354, 1370, 1389, 1396, 1415, 1437, 1451, 1459, 1483, 1492, 1498, 1501, 1507, 1512, 1529, 1583, 1691, 2973, 3017, 3029, 3040, 3048, 3069, 3077, 3091, 3095, 3100, 3115, 3125, 3161, 3183, 3274, 3513, 3566, 3670
Zero-point energy: 803.1 kJ/mol
Entropy at 298.15 K (vibrations below 60 cm^-1 counted as 60): 580.5 J/(mol K)
Rotational constants (GHz): 0.646, 0.129, 0.118

### CC(C)(C)c1cc(/C=N\O)nc(OC(F)(F)F)c1, C11H13F3N2O2

31
CC(C)(C)c1cc(/C=N\O)nc(OC(F)(F)F)c1 C11H13F3N2O2
H -0.9758 3.9144 0.3665
C -2.4204 -2.1676 -0.4218
O 2.2638 -1.8333 -1.0826
H -1.9722 2.5151 -0.0283
H 1.7780 2.7426 -0.1636
F 3.5433 -3.2508 -2.0627
H 2.1229 0.4879 -0.1491
C 1.3643 2.6652 0.8422
C 2.2835 -3.0261 -1.7387
F 1.8593 -4.0305 -0.9854
H 2.0602 2.0997 1.4623
N -0.0317 -1.9931 -0.7630
H -0.7628 -3.5576 -1.1926
H 1.2966 3.6723 1.2520
C 1.1592 0.0064 -0.1730
C -1.1739 -1.4062 -0.3375
H -0.6024 2.9367 -1.0581
C -0.9525 2.8978 -0.0266
H -3.3194 -1.6612 -0.0956
H -1.5641 1.5843 2.3147
C 1.0685 -1.2896 -0.6733
F 1.5593 -3.0013 -2.8485
C -0.0029 0.6207 0.2690
H -2.1304 0.3002 0.5011
H -0.5723 2.9935 2.6874
C -1.1889 -0.1178 0.1758
C -0.0242 2.0326 0.8331
H 0.0868 1.3668 2.9002
O -1.5675 -4.1125 -1.2533
N -2.6316 -3.3746 -0.8216
C -0.5527 1.9861 2.2711

Frequencies (harmonic, cm-1): 19, 37, 51, 78, 90, 120, 140, 185, 197, 220, 232, 248, 269, 297, 321, 332, 346, 385, 388, 412, 436, 470, 494, 514, 546, 550, 622, 667, 674, 679, 739, 750, 780, 802, 839, 868, 889, 897, 910, 943, 950, 959, 966, 993, 1020, 1050, 1054, 1085, 1145, 1221, 1233, 1247, 1248, 1249, 1266, 1290, 1314, 1353, 1389, 1403, 1404, 1433, 1435, 1489, 1491, 1492, 1496, 1512, 1515, 1528, 1558, 1604, 1634, 1659, 3033, 3034, 3038, 3111, 3112, 3113, 3118, 3118, 3121, 3181, 3203, 3239, 3446
Zero-point energy: 622.0 kJ/mol
Entropy at 298.15 K (vibrations below 60 cm^-1 counted as 60): 549.1 J/(mol K)
Rotational constants (GHz): 0.589, 0.275, 0.202

### C[S@@](=O)[C@@H](C#N)c1ccccc1, C9H9NOS

21
C[S@@](=O)[C@@H](C#N)c1ccccc1 C9H9NOS
C -0.0233 -0.2772 -1.5219
H 2.3772 -2.6186 0.0779
H 0.0386 0.3538 -2.4093
H -1.7392 -0.8679 0.5434
S 1.7210 -0.9380 -1.4020
H 0.5935 3.4482 1.1632
C 0.0858 2.5033 1.0329
O 1.9921 -1.6795 -2.6461
C -0.3420 0.5322 -0.2941
C -1.4485 0.8287 1.8277
C -1.2225 0.0723 0.6827
H -2.1380 0.4688 2.5777
C -0.7950 2.0425 2.0058
C -0.9453 -1.3710 -1.7774
H 0.7107 -2.8960 -0.5008
H 1.0406 -1.6625 0.7729
C 0.3120 1.7515 -0.1130
H -0.9745 2.6289 2.8954
N -1.6531 -2.2746 -1.9220
H 0.9959 2.1115 -0.8708
C 1.4141 -2.1564 -0.1222

Frequencies (harmonic, cm-1): 47, 62, 87, 126, 142, 217, 225, 265, 301, 326, 370, 410, 442, 484, 523, 626, 640, 664, 706, 717, 788, 835, 861, 936, 953, 967, 993, 1007, 1012, 1020, 1053, 1108, 1138, 1172, 1178, 1206, 1216, 1304, 1333, 1340, 1369, 1456, 1471, 1488, 1533, 1634, 1652, 2288, 3044, 3080, 3154, 3160, 3177, 3184, 3193, 3203, 3213
Zero-point energy: 419.3 kJ/mol
Entropy at 298.15 K (vibrations below 60 cm^-1 counted as 60): 446.5 J/(mol K)
Rotational constants (GHz): 1.493, 0.582, 0.499

### C[S@@](=O)[C@H](C#N)c1ccccc1, C9H9NOS

21
C[S@@](=O)[C@H](C#N)c1ccccc1 C9H9NOS
H -2.2260 1.0529 0.5523
C -1.1946 0.8406 0.8359
C 0.4754 -2.2801 -1.5783
C 0.7652 -2.2367 -0.2190
H -0.5982 -1.3573 -3.1925
H -1.5707 0.4170 -1.7765
H 0.9016 -3.0560 -2.1979
C -1.1196 0.6474 2.2751
C -0.6304 -0.2842 0.0210
C 1.3173 1.9765 0.8144
H 0.4409 -1.2125 1.6382
N -0.9971 0.5318 3.4199
H 1.3944 1.6761 1.8584
H 1.9346 2.8521 0.6298
H 1.5917 1.1679 0.1406
C -0.3691 -1.3270 -2.1372
C 0.2183 -1.2394 0.5796
O -0.4598 2.6551 -1.0035
C -0.9242 -0.3318 -1.3423
H 1.4138 -2.9796 0.2225
S -0.3633 2.4874 0.4597

Frequencies (harmonic, cm-1): 51, 76, 88, 127, 138, 217, 240, 261, 321, 335, 396, 413, 421, 454, 518, 625, 637, 668, 708, 715, 784, 834, 860, 934, 954, 970, 990, 999, 1010, 1020, 1053, 1109, 1130, 1175, 1178, 1209, 1213, 1298, 1332, 1342, 1372, 1455, 1467, 1489, 1533, 1632, 1651, 2287, 3045, 3081, 3155, 3160, 3181, 3189, 3199, 3207, 3214
Zero-point energy: 419.4 kJ/mol
Entropy at 298.15 K (vibrations below 60 cm^-1 counted as 60): 443.8 J/(mol K)
Rotational constants (GHz): 1.241, 0.687, 0.535